Conformers (computed, isolated molecules, atoms numbered as in the SMILES, hydrogens last, machine-learned potential, ±0.1 kcal/mol):

C=C[C@H](N)C[C@H](C=C)C(=O)O:

{"conformer": "1", "shape": "C1-C2-C3-N4 2°; C2-C3-N4-H16 -57°; C2-C3-C5-C6 -171°; C3-C5-C6-C7 -176°; C5-C6-C7-C8 121°", "delta_e_kcal_per_mol": 0.00}
{"conformer": "2", "shape": "C1-C2-C3-N4 2°; C2-C3-N4-H16 -56°; C2-C3-C5-C6 -171°; C3-C5-C6-C7 -170°; C5-C6-C7-C8 -7°", "delta_e_kcal_per_mol": 0.08}
{"conformer": "3", "shape": "C1-C2-C3-N4 -118°; C2-C3-N4-H16 50°; C2-C3-C5-C6 170°; C3-C5-C6-C7 176°; C5-C6-C7-C8 7°; hydrogen bond O11-H···N4 1.84 Å", "delta_e_kcal_per_mol": 0.35}
{"conformer": "4", "shape": "C1-C2-C3-N4 -122°; C2-C3-N4-H16 179°; C2-C3-C5-C6 -65°; C3-C5-C6-C7 -65°; C5-C6-C7-C8 118°", "delta_e_kcal_per_mol": 0.37}
{"conformer": "5", "shape": "C1-C2-C3-N4 -118°; C2-C3-N4-H16 52°; C2-C3-C5-C6 -58°; C3-C5-C6-C7 -160°; C5-C6-C7-C8 -11°", "delta_e_kcal_per_mol": 1.23}

C=C[C@H](N)C[C@@H](C=C)C(=O)O:

{"conformer": "1", "shape": "C1-C2-C3-N4 -117°; C2-C3-N4-H16 -64°; C2-C3-C5-C6 178°; C3-C5-C6-C7 165°; C5-C6-C7-C8 -122°", "delta_e_kcal_per_mol": 0.00}
{"conformer": "2", "shape": "C1-C2-C3-N4 4°; C2-C3-N4-H16 56°; C2-C3-C5-C6 -177°; C3-C5-C6-C7 165°; C5-C6-C7-C8 -122°", "delta_e_kcal_per_mol": 0.18}
{"conformer": "3", "shape": "C1-C2-C3-N4 5°; C2-C3-N4-H16 55°; C2-C3-C5-C6 -179°; C3-C5-C6-C7 161°; C5-C6-C7-C8 13°", "delta_e_kcal_per_mol": 0.87}
{"conformer": "4", "shape": "C1-C2-C3-N4 9°; C2-C3-N4-H16 58°; C2-C3-C5-C6 59°; C3-C5-C6-C7 160°; C5-C6-C7-C8 -121°", "delta_e_kcal_per_mol": 1.01}
{"conformer": "5", "shape": "C1-C2-C3-N4 -117°; C2-C3-N4-H16 -46°; C2-C3-C5-C6 -170°; C3-C5-C6-C7 135°; C5-C6-C7-C8 -111°; hydrogen bond O11-H···N4 1.80 Å", "delta_e_kcal_per_mol": 1.17}